Proton affinities (calculated, gas phase, 298.15 K, ±2 kJ/mol):

COC(C)CCc1ccccc1:

ion formed,atom,proton affinity (kJ/mol)
C[OH+]C(C)CCc1ccccc1,O,875

C=CCC(N)C[SiH3]:

ion formed,atom,proton affinity (kJ/mol)
C=CCC([NH3+])C[SiH3],N,937

O=Cc1cncc(S)c1:

ion formed,atom,proton affinity (kJ/mol)
O=Cc1c[nH+]cc(S)c1,N,900
[OH+]=Cc1cncc(S)c1,O,809
O=Cc1cncc([SH2+])c1,S,736

C=C(C=Cc1ccccc1)c1ccncc1:

ion formed,atom,proton affinity (kJ/mol)
C=C(C=Cc1ccccc1)c1cc[nH+]cc1,N,956

CC(C)Oc1onnc1NC(=O)c1cc(C#N)cnn1:

ion formed,atom,proton affinity (kJ/mol)
CC(C)Oc1onnc1NC(=[OH+])c1cc(C#N)cnn1,O,877
CC(C)Oc1on[nH+]c1NC(=O)c1cc(C#N)cnn1,N,871
CC(C)Oc1onnc1NC(=O)c1cc(C#N)cn[nH+]1,N,867
CC(C)Oc1onnc1NC(=O)c1cc(C#N)c[nH+]n1,N,849
CC(C)Oc1o[nH+]nc1NC(=O)c1cc(C#N)cnn1,N,841
CC(C)Oc1onnc1NC(=O)c1cc(C#[NH+])cnn1,N,749

CC(C)C1CCN(CO)C(=O)C1:

ion formed,atom,proton affinity (kJ/mol)
CC(C)C1CCN(CO)C(=[OH+])C1,O,911

NC1(Br)CCCN1:

ion formed,atom,proton affinity (kJ/mol)
NC1(Br)CCC[NH2+]1,N,917
[NH3+]C1(Br)CCCN1,N,894

C=C(CF)COC=C[Si](C)(C)C:

ion formed,atom,proton affinity (kJ/mol)
C=C(CF)C[OH+]C=C[Si](C)(C)C,O,831